Acidities of O=P(O)(O)OCS (calculated, gas phase, 298.15 K, ±1.8 kJ/mol)

{"ion_formed": "O=P(O)(O)OC[S-]", "atom": "S", "deprotonation_enthalpy_kj_per_mol": 1335.1}
{"ion_formed": "O=P([O-])(O)OCS", "atom": "O", "deprotonation_enthalpy_kj_per_mol": 1347.2}